Computed conformers of C#C[C@H]1S[C@@H](Cl)[C@@](C#C)(C(=O)O)C[C@]1(C)CO (isolated molecules, atoms numbered as in the SMILES, hydrogens last, machine-learned potential, ±0.1 kcal/mol):

| conformer | shape | energy above the lowest (kcal/mol) |
| --- | --- | --- |
| 1 | C5-C7-C10-O11 129°; C7-C10-O12-H22 179°; C13-C14-C16-O17 50°; C14-C16-O17-H30 -88°; C2 on C3 axial; Cl6 on C5 axial; C8 on C7 axial; C10 on C7 equatorial; C15 on C14 equatorial; C16 on C14 axial | 0.00 |
| 2 | C5-C7-C10-O11 129°; C7-C10-O12-H22 179°; C13-C14-C16-O17 172°; C14-C16-O17-H30 166°; C2 on C3 axial; Cl6 on C5 axial; C8 on C7 axial; C10 on C7 equatorial; C15 on C14 equatorial; C16 on C14 axial | 1.16 |
| 3 | C5-C7-C10-O11 -47°; C7-C10-O12-H22 179°; C13-C14-C16-O17 49°; C14-C16-O17-H30 -89°; C2 on C3 axial; Cl6 on C5 axial; C8 on C7 axial; C10 on C7 equatorial; C15 on C14 equatorial; C16 on C14 axial | 1.34 |
| 4 | C5-C7-C10-O11 -5°; C7-C10-O12-H22 178°; C13-C14-C16-O17 -59°; C14-C16-O17-H30 -173°; C2 on C3 equatorial; Cl6 on C5 equatorial; C8 on C7 equatorial; C10 on C7 axial; C15 on C14 axial; C16 on C14 equatorial | 3.52 |
| 5 | C5-C7-C10-O11 131°; C7-C10-O12-H22 -180°; C13-C14-C16-O17 -62°; C14-C16-O17-H30 -178° | 3.78 |